Dissociation curves (computed, isolated molecules, molecules kept rigid in the shapes that they have in contact, zero with the same shapes far apart, machine-learned potential, ±0.1 kcal/mol):

C[SiH2][C@@H]1CO1 and c1cc[nH]c1, Si···N

distance (Å): energy (kcal/mol)
- 3.25: -5.4
- 3.45: -7.8
- 3.65: -8.4
- 3.85: -8.1
- 4.05: -7.2
- 4.35: -5.8
- 4.65: -4.5
- 5.15: -2.8
- 5.65: -1.8
- 6.65: -0.8
- 7.65: -0.4
- 9.65: -0.2

[SiH3]C[P@@H]CCl and CCO, P···O

- 2.79: -2.8
- 2.99: -4.9
- 3.19: -5.4
- 3.39: -5.1
- 3.59: -4.5
- 3.89: -3.5
- 4.19: -2.6
- 4.69: -1.6
- 5.19: -1.0
- 6.19: -0.4
- 7.19: -0.2
- 9.19: -0.1

O=c1cccc[nH]1 and C[N+](=O)[O-], H···O

- 1.62: -4.5
- 1.82: -9.5
- 2.02: -10.6
- 2.22: -10.0
- 2.42: -8.8
- 2.72: -6.9
- 3.02: -5.2
- 3.52: -3.3
- 4.02: -2.2
- 5.02: -1.0
- 6.02: -0.5
- 8.02: -0.2

CCC(O)=C=O and c1cc[nH]c1, C···N

- 2.78: -3.9
- 2.98: -7.4
- 3.18: -8.2
- 3.38: -7.7
- 3.58: -6.8
- 3.88: -5.3
- 4.18: -4.0
- 4.68: -2.5
- 5.18: -1.6
- 6.18: -0.7
- 7.18: -0.4
- 9.18: -0.1